## Enthalpies of isomers, calculated (isolated molecules, 298.15 K)

### C9H13NO4S (±3 kJ/mol)

isomer	relative enthalpy (kJ/mol)
CS(=O)(=O)[C@](N)(O)COc1ccccc1	25.6
CCc1oc(NC(C)=O)cc1S(C)(=O)=O	0.0
C=C[C@H]1SC[C@H](C)[C@H]2OOC[C@@]12[N+](=O)[O-]	536.6

### C3H7NO4 (±0.8 kJ/mol)

isomer	relative enthalpy (kJ/mol)
C[C@H](O)[C@H](O)[N+](=O)[O-]	0.0
C[C@H](O)[C@@H](O)[N+](=O)[O-]	0.3

### C7H10FN3O2 (±2 kJ/mol)

isomer	relative enthalpy (kJ/mol)
COC(=O)c1c(F)cc(NN)n1C	100.8
NCOc1nc(CCO)cnc1F	0.0
COC(=O)c1nnn(C(C)C)c1F	73.6